# Calculated vibrations (gas phase, harmonic)

## C=C(C)CSSCCC(=O)O, C7H12O2S2

Frequencies (harmonic, cm-1): 24, 29, 49, 73, 86, 110, 157, 174, 193, 200, 276, 326, 385, 417, 448, 507, 525, 527, 622, 654, 658, 743, 767, 780, 830, 899, 901, 923, 998, 1000, 1030, 1067, 1083, 1156, 1169, 1176, 1248, 1252, 1307, 1324, 1325, 1413, 1419, 1444, 1464, 1467, 1477, 1486, 1503, 1700, 1814, 3029, 3038, 3055, 3070, 3088, 3100, 3119, 3132, 3143, 3144, 3235, 3769
Zero-point energy: 481.7 kJ/mol
Entropy at 298.15 K (vibrations below 60 cm^-1 counted as 60): 492.6 J/(mol K)
Rotational constants (GHz): 1.126, 0.480, 0.415

## C=C(C)CSSCCCl, C6H11ClS2

Frequencies (harmonic, cm-1): 23, 35, 61, 84, 102, 152, 179, 211, 248, 270, 336, 386, 416, 507, 526, 653, 718, 756, 762, 774, 830, 901, 918, 984, 998, 1032, 1068, 1073, 1142, 1173, 1231, 1251, 1302, 1325, 1327, 1414, 1445, 1465, 1467, 1489, 1495, 1504, 1703, 3032, 3040, 3062, 3095, 3100, 3112, 3120, 3133, 3145, 3168, 3235
Zero-point energy: 418.5 kJ/mol
Entropy at 298.15 K (vibrations below 60 cm^-1 counted as 60): 463.0 J/(mol K)
Rotational constants (GHz): 2.298, 0.386, 0.379

## C=C(C)CSSCCF, C6H11FS2

Frequencies (harmonic, cm-1): 39, 52, 81, 95, 109, 170, 187, 209, 268, 288, 383, 397, 417, 508, 525, 658, 744, 767, 787, 830, 901, 921, 998, 1027, 1031, 1045, 1067, 1089, 1175, 1226, 1246, 1252, 1310, 1325, 1414, 1415, 1444, 1465, 1475, 1487, 1504, 1523, 1700, 3031, 3040, 3064, 3070, 3091, 3120, 3122, 3132, 3145, 3146, 3235
Zero-point energy: 423.2 kJ/mol
Entropy at 298.15 K (vibrations below 60 cm^-1 counted as 60): 450.7 J/(mol K)
Rotational constants (GHz): 1.390, 0.771, 0.637

## C=C(C)CSSCN, C5H11NS2

Frequencies (harmonic, cm-1): 29, 50, 70, 111, 146, 178, 228, 262, 355, 383, 400, 417, 507, 527, 641, 654, 763, 830, 846, 883, 901, 916, 998, 1032, 1068, 1131, 1146, 1172, 1246, 1300, 1325, 1390, 1414, 1445, 1465, 1473, 1489, 1504, 1673, 1702, 3032, 3040, 3062, 3095, 3111, 3123, 3132, 3144, 3234, 3497, 3585
Zero-point energy: 413.5 kJ/mol
Entropy at 298.15 K (vibrations below 60 cm^-1 counted as 60): 431.9 J/(mol K)
Rotational constants (GHz): 2.780, 0.777, 0.719

## C=C(C)CSSCO, C5H10OS2

Frequencies (harmonic, cm-1): 41, 65, 85, 138, 171, 190, 244, 271, 380, 386, 414, 477, 504, 530, 667, 682, 775, 830, 896, 923, 933, 997, 1032, 1068, 1086, 1181, 1217, 1251, 1317, 1325, 1415, 1422, 1441, 1463, 1480, 1487, 1504, 1694, 3034, 3037, 3040, 3097, 3120, 3120, 3135, 3142, 3233, 3730
Zero-point energy: 380.8 kJ/mol
Entropy at 298.15 K (vibrations below 60 cm^-1 counted as 60): 422.1 J/(mol K)
Rotational constants (GHz): 1.723, 1.185, 0.868

## C=C(C)CSSCP(C)C, C7H15PS2

Frequencies (harmonic, cm-1): 15, 49, 54, 82, 109, 133, 168, 176, 184, 195, 205, 246, 251, 271, 334, 384, 416, 508, 535, 656, 659, 706, 722, 750, 762, 768, 830, 833, 900, 911, 917, 922, 969, 997, 1030, 1067, 1126, 1174, 1191, 1250, 1320, 1324, 1334, 1413, 1433, 1443, 1463, 1464, 1468, 1477, 1478, 1487, 1504, 1698, 3030, 3033, 3035, 3038, 3057, 3092, 3118, 3121, 3122, 3123, 3125, 3126, 3129, 3140, 3230
Zero-point energy: 540.0 kJ/mol
Entropy at 298.15 K (vibrations below 60 cm^-1 counted as 60): 506.5 J/(mol K)
Rotational constants (GHz): 1.289, 0.506, 0.427